# Proton affinities (computed, gas phase, 298.15 K, ±0.5 kcal/mol)

## O=C(O)C1C=CNC=C1

{"ion_formed": "O=C(O)C1C=C[NH2+]C=C1", "atom": "N", "proton_affinity_kcal_per_mol": 207.7}
{"ion_formed": "OC(=[OH+])C1C=CNC=C1", "atom": "O", "proton_affinity_kcal_per_mol": 205.2}

## FCNCBr

{"ion_formed": "FC[NH2+]CBr", "atom": "N", "proton_affinity_kcal_per_mol": 198.0}

## O=C1CC(O)CCN1F

{"ion_formed": "OC1CCN(F)C(=[OH+])C1", "atom": "O", "proton_affinity_kcal_per_mol": 210.5}
{"ion_formed": "O=C1CC([OH2+])CCN1F", "atom": "O", "proton_affinity_kcal_per_mol": 179.8}

## COC(=O)CC(=O)O

{"ion_formed": "COC(=[OH+])CC(=O)O", "atom": "O", "proton_affinity_kcal_per_mol": 205.0}